Conformers (calculated, isolated molecules, atoms numbered as in the SMILES, hydrogens last, ±0.4 kJ/mol)

CN(c1ccc(C(=O)NC2CCC2)nc1)[C@@H]1NCCC[C@@H]1P(C)C:

conformer,shape,energy above the lowest (kJ/mol)
1,C1-N2-C3-C4 -10°; C5-C6-C7-O8 0°; C6-C7-N9-C10 180°; C7-N9-C10-C11 126°; C1-N2-C16-N17 35°; N2 on C16 equatorial; P22 on C21 axial,0.00
2,C1-N2-C3-C4 171°; C5-C6-C7-O8 0°; C6-C7-N9-C10 -180°; C7-N9-C10-C11 -130°; C1-N2-C16-N17 35°; N2 on C16 equatorial; P22 on C21 axial,0.01
3,C1-N2-C3-C4 10°; C5-C6-C7-O8 0°; C6-C7-N9-C10 179°; C7-N9-C10-C11 125°; C1-N2-C16-N17 -153°; N2 on C16 equatorial; P22 on C21 axial,8.55
4,C1-N2-C3-C4 -177°; C5-C6-C7-O8 1°; C6-C7-N9-C10 179°; C7-N9-C10-C11 141°; C1-N2-C16-N17 21°; N2 on C16 equatorial; P22 on C21 axial,12.17

CN(c1ccc(C(=O)NC2CCC2)nc1)[C@@H]1NCCC[C@H]1P(C)C:

conformer,shape,energy above the lowest (kJ/mol)
1,C1-N2-C3-C4 30°; C5-C6-C7-O8 0°; C6-C7-N9-C10 -179°; C7-N9-C10-C11 54°; C1-N2-C16-N17 167°; N2 on C16 axial; P22 on C21 axial,0.00
2,C1-N2-C3-C4 75°; C5-C6-C7-O8 0°; C6-C7-N9-C10 178°; C7-N9-C10-C11 -133°; C1-N2-C16-N17 -48°; N2 on C16 axial; P22 on C21 axial,1.17
3,C1-N2-C3-C4 -122°; C5-C6-C7-O8 -1°; C6-C7-N9-C10 180°; C7-N9-C10-C11 131°; C1-N2-C16-N17 55°,3.27
4,C1-N2-C3-C4 1°; C5-C6-C7-O8 -1°; C6-C7-N9-C10 179°; C7-N9-C10-C11 172°; C1-N2-C16-N17 60°,4.03
5,C1-N2-C3-C4 9°; C5-C6-C7-O8 1°; C6-C7-N9-C10 -178°; C7-N9-C10-C11 -134°; C1-N2-C16-N17 61°,7.17

c1ncc(CCc2ncno2)nn1:

conformer,shape,energy above the lowest (kJ/mol)
1,C3-C4-C5-C6 -114°; C4-C5-C6-C7 67°; C5-C6-C7-N8 10°,0.00
2,C3-C4-C5-C6 -99°; C4-C5-C6-C7 60°; C5-C6-C7-N8 -127°,4.94
3,C3-C4-C5-C6 180°; C4-C5-C6-C7 180°; C5-C6-C7-N8 0°,5.76